## Effects of one substituent, computed (gas phase, 298.15 K, ±0.5 kcal/mol)

### Deprotonation enthalpy

substituent,molecule,product,deprotonation enthalpy (kcal/mol)
acetamido,CC(=O)NC1C=CC=CC1=O,CC(=O)N[c-]1ccccc1=O,315.4
hydroxy,O=C1C=CC=CC1O,O=c1cccc[c-]1O,316.7
methoxycarbonyl,COC(=O)C1C=CC=CC1=O,COC(=O)[c-]1ccccc1=O,319.7
4-methoxyphenyl,COc1ccc(C2C=CC=CC2=O)cc1,COc1ccc(-[c-]2ccccc2=O)cc1,322.2
methoxymethyl,COCC1C=CC=CC1=O,COC[c-]1ccccc1=O,325.5

### Proton affinity

substituent,molecule,product,proton affinity (kcal/mol)
formyl,Cc1ccc(PCC=O)cc1,Cc1ccc([PH2+]CC=O)cc1,219.5
H,CPc1ccc(C)cc1,C[PH2+]c1ccc(C)cc1,222.6
dimethylamino,Cc1ccc(PCN(C)C)cc1,Cc1ccc([PH2+]CN(C)C)cc1,225.1
dimethylphosphino,Cc1ccc(PCP(C)C)cc1,Cc1ccc([PH2+]CP(C)C)cc1,226.1
2-oxopropyl,CC(=O)CCPc1ccc(C)cc1,CC(=O)CC[PH2+]c1ccc(C)cc1,229.9

substituent,molecule,product,proton affinity (kcal/mol)
nitro,CC(C)(C)COC(=O)C(O)[N+](=O)[O-],CC(C)(C)COC(=[OH+])C(O)[N+](=O)[O-],191.1
bromo,CC(C)(C)COC(=O)C(O)Br,CC(C)(C)COC(=[OH+])C(O)Br,196.6
hydroxy,CC(C)(C)COC(=O)C(O)O,CC(C)(C)COC(=[OH+])C(O)O,200.5
ethyl,CCC(O)C(=O)OCC(C)(C)C,CCC(O)C(=[OH+])OCC(C)(C)C,206.3
cyclopropyl,CC(C)(C)COC(=O)C(O)C1CC1,CC(C)(C)COC(=[OH+])C(O)C1CC1,207.9